Conformers (computed, isolated molecules, atoms numbered as in the SMILES, hydrogens last, from a machine-learned potential, ±0.004 eV)

CS(=O)(=O)C/C(O)=C/c1ccc(Cl)cc1

conformer: shape, ΔE (eV)
1: C1-S2-C5-C6 61°; S2-C5-C6-O7 58°; C5-C6-O7-H21 -23°; C6-C8-C9-C10 3°; hydrogen bond O7-H···O4 1.90 Å, 0.000
2: C1-S2-C5-C6 170°; S2-C5-C6-O7 -63°; C5-C6-O7-H21 30°; C6-C8-C9-C10 179°; hydrogen bond O7-H···O3 1.92 Å, 0.113
3: C1-S2-C5-C6 -63°; S2-C5-C6-O7 85°; C5-C6-O7-H21 -173°; C6-C8-C9-C10 46°, 0.149
4: C1-S2-C5-C6 -56°; S2-C5-C6-O7 93°; C5-C6-O7-H21 -173°; C6-C8-C9-C10 45°, 0.150

CS(=O)(=O)C/C(O)=C\c1ccccc1

1: C1-S2-C5-C6 -64°; S2-C5-C6-O7 -63°; C5-C6-O7-H20 30°; C6-C8-C9-C10 -131°; hydrogen bond O7-H···O3 1.93 Å, 0.000
2: C1-S2-C5-C6 -64°; S2-C5-C6-O7 -58°; C5-C6-O7-H20 27°; C6-C8-C9-C10 130°; hydrogen bond O7-H···O4 1.90 Å, 0.032
3: C1-S2-C5-C6 -171°; S2-C5-C6-O7 69°; C5-C6-O7-H20 -37°; C6-C8-C9-C10 49°; hydrogen bond O7-H···O4 2.00 Å, 0.055
4: C1-S2-C5-C6 -71°; S2-C5-C6-O7 74°; C5-C6-O7-H20 -179°; C6-C8-C9-C10 -134°, 0.076
5: C1-S2-C5-C6 -173°; S2-C5-C6-O7 61°; C5-C6-O7-H20 -29°; C6-C8-C9-C10 129°; hydrogen bond O7-H···O3 1.94 Å, 0.127

C[S@@](=O)/C=C(/O)C[C@@H]1CO1

1: C1-S2-C4-C5 -109°; C4-C5-O6-H15 161°; C4-C5-C7-C8 -127°; C5-C7-C8-C9 24°; hydrogen bond O6-H···O10 1.84 Å, 0.000
2: C1-S2-C4-C5 137°; C4-C5-O6-H15 -168°; C4-C5-C7-C8 123°; C5-C7-C8-C9 134°; hydrogen bond O6-H···O10 1.95 Å, 0.008
3: C1-S2-C4-C5 -128°; C4-C5-O6-H15 -165°; C4-C5-C7-C8 121°; C5-C7-C8-C9 132°; hydrogen bond O6-H···O10 1.95 Å, 0.013
4: C1-S2-C4-C5 -164°; C4-C5-O6-H15 -162°; C4-C5-C7-C8 116°; C5-C7-C8-C9 133°; hydrogen bond O6-H···O10 1.98 Å, 0.029
5: C1-S2-C4-C5 114°; C4-C5-O6-H15 0°; C4-C5-C7-C8 -97°; C5-C7-C8-C9 142°, 0.048

C[S@@](=O)/C=C(\O)C[C@H]1CO1

1: C1-S2-C4-C5 -98°; C4-C5-O6-H15 -9°; C4-C5-C7-C8 108°; C5-C7-C8-C9 -151°; hydrogen bond O6-H···O3 1.68 Å, 0.000
2: C1-S2-C4-C5 -96°; C4-C5-O6-H15 -10°; C4-C5-C7-C8 109°; C5-C7-C8-C9 89°; hydrogen bond O6-H···O3 1.68 Å, 0.002
3: C1-S2-C4-C5 -97°; C4-C5-O6-H15 -9°; C4-C5-C7-C8 -119°; C5-C7-C8-C9 94°; hydrogen bond O6-H···O3 1.68 Å, 0.008
4: C1-S2-C4-C5 -98°; C4-C5-O6-H15 -7°; C4-C5-C7-C8 -98°; C5-C7-C8-C9 -17°; hydrogen bond O6-H···O3 1.68 Å, 0.011

C[S@@](=O)/C=C(/O)CCCl

1: C1-S2-C4-C5 121°; C4-C5-O6-H14 0°; C4-C5-C7-C8 -113°; C5-C7-C8-Cl9 66°, 0.000
2: C1-S2-C4-C5 -174°; C4-C5-O6-H14 -158°; C4-C5-C7-C8 96°; C5-C7-C8-Cl9 66°, 0.035
3: C1-S2-C4-C5 -130°; C4-C5-O6-H14 -160°; C4-C5-C7-C8 102°; C5-C7-C8-Cl9 67°, 0.050
4: C1-S2-C4-C5 143°; C4-C5-O6-H14 -167°; C4-C5-C7-C8 112°; C5-C7-C8-Cl9 72°, 0.058
5: C1-S2-C4-C5 141°; C4-C5-O6-H14 -3°; C4-C5-C7-C8 101°; C5-C7-C8-Cl9 176°, 0.060